# Calculated isomers (gas phase, 298.15 K)

## C15H20O2 (±0.012 eV)

isomer,enthalpy above the lowest of these (eV)
Cc1ccc([C@H]2COC(=O)[C@H]2C(C)(C)C)cc1,0.105
Cc1ccc([C@H]2COC(=O)[C@@H]2C(C)(C)C)cc1,0.000

## C10H20BNO4 (±0.011 eV)

isomer,enthalpy above the lowest of these (eV)
C[C@H](CN)OB(O)[C@H]1CCC[C@H](C(=O)O)C1,0.000
C[C@H](CN)OB(O)[C@H]1CCC[C@@H](C(=O)O)C1,0.154
C[C@H](CN)OB(O)[C@@H]1CCC[C@H](C(=O)O)C1,0.078
C[C@H](CN)OB(O)[C@@H]1CCC[C@@H](C(=O)O)C1,0.049

## C7H10N3O2P (±0.01 eV)

isomer,enthalpy above the lowest of these (eV)
CP(C)c1ncc(O)nc1/C=N\O,0.077
CP(C)c1ncc(O)nc1/C=N/O,0.000

## C12H25ClF3N2PSSi (±0.013 eV)

isomer,enthalpy above the lowest of these (eV)
C[C@H]1CSCN([Si@](CCN)(CC(F)F)[C@H](F)[P@@](C)CCl)C1,0.084
C[C@H]1CSCN([Si@](CCN)(CC(F)F)[C@@H](F)[P@@](C)CCl)C1,0.203
C[C@H]1CSCN([Si@](CCN)(CC(F)F)[C@@H](F)[P@](C)CCl)C1,0.262
C[C@H]1CSCN([Si@](CCN)(CC(F)F)[C@H](F)[P@](C)CCl)C1,0.000

## C19H25N3O2 (±0.015 eV)

isomer,enthalpy above the lowest of these (eV)
O=C(O[C@@]12CCC[C@]1(/N=C/c1ccncn1)CCC2)C1CCCC1,0.000
O=C(O[C@@]12CCC[C@]1(/N=C\c1ccncn1)CCC2)C1CCCC1,0.402
O=C(O[C@@]12CCC[C@@]1(/N=C/c1ccncn1)CCC2)C1CCCC1,0.367
O=C(O[C@@]12CCC[C@@]1(/N=C\c1ccncn1)CCC2)C1CCCC1,0.683

## C8H9F3O3 (±0.03 eV)

isomer,enthalpy above the lowest of these (eV)
C=C/C=C(\COC)C(=O)OC(F)(F)F,2.199
C=C/C=C(\OC(F)(F)F)C(=O)COC,2.837
O=C(O)[C@H]1C[C@@H](C(F)(F)F)CCC1=O,0.000
C=C/C=C(\OC(F)(F)F)C(=O)CCO,2.190
O=C(CCC(=O)C1CC1)OC(F)(F)F,1.280